Conformers, computed (isolated molecules, atoms numbered as in the SMILES, hydrogens last, from a machine-learned potential, ±0.1 kcal/mol)

**CN(C)C[C@]1(O[C@H]2CC[C@H](Br)C2)CCCCO1**

conformer: shape | ΔE (kcal/mol)
1: C1-N2-C4-C5 -152°; N2-C4-C5-O6 173°; C4-C5-O6-C7 63°; C5-O6-C7-C8 139°; C4 on C5 equatorial; O6 on C5 axial | 0.00
2: C1-N2-C4-C5 -160°; N2-C4-C5-O6 172°; C4-C5-O6-C7 -63°; C5-O6-C7-C8 106°; C4 on C5 equatorial; O6 on C5 axial | 2.69
3: C1-N2-C4-C5 -66°; N2-C4-C5-O6 -29°; C4-C5-O6-C7 -55°; C5-O6-C7-C8 139°; C4 on C5 equatorial; O6 on C5 axial | 2.82
4: C1-N2-C4-C5 -75°; N2-C4-C5-O6 67°; C4-C5-O6-C7 65°; C5-O6-C7-C8 91° | 3.59
5: C1-N2-C4-C5 -76°; N2-C4-C5-O6 -51°; C4-C5-O6-C7 -63°; C5-O6-C7-C8 100°; C4 on C5 equatorial; O6 on C5 axial | 4.13

**CN(C)C[C@]1(O[C@@H]2CC[C@@H](Br)C2)CCCCO1**

1: C1-N2-C4-C5 167°; N2-C4-C5-O6 75°; C4-C5-O6-C7 71°; C5-O6-C7-C8 -151°; C4 on C5 axial; O6 on C5 equatorial | 0.00
2: C1-N2-C4-C5 -72°; N2-C4-C5-O6 83°; C4-C5-O6-C7 174°; C5-O6-C7-C8 -133°; C4 on C5 axial; O6 on C5 equatorial | 0.24
3: C1-N2-C4-C5 -74°; N2-C4-C5-O6 80°; C4-C5-O6-C7 165°; C5-O6-C7-C8 -102°; C4 on C5 axial; O6 on C5 equatorial | 0.28
4: C1-N2-C4-C5 -73°; N2-C4-C5-O6 83°; C4-C5-O6-C7 -164°; C5-O6-C7-C8 -68°; C4 on C5 axial; O6 on C5 equatorial | 1.09
5: C1-N2-C4-C5 85°; N2-C4-C5-O6 170°; C4-C5-O6-C7 63°; C5-O6-C7-C8 -103° | 1.43